## Computed enthalpies of isomers (gas phase, 298.15 K, from a machine-learned potential, ±0.014 eV)

### C14H15N5O2

isomer: enthalpy above the lowest of these (eV)
- CCOc1cc(C#N)cc(/C=C/n2nnc(COC)n2)c1: 0.000
- CCOc1cc(C#N)cc(/C=C\n2nnc(COC)n2)c1: 0.127

### C12H16O2

- CC(=O)C/C=C/C=C/C=C/CC(C)=O: 0.000
- CC(=O)C\C=C/C=C/C=C/CC(C)=O: 0.042
- CC(=O)C/C=C/C=C\C=C\CC(C)=O: 0.069
- CC(=O)C\C=C/C=C/C=C\CC(C)=O: 0.084

### C17H28BrClN4S

- CN(CCCC[C@@H]1CC[C@H]2NSC[C@@H]2C1)[C@@H]1CN(C#N)[C@@H](Br)[C@H]1Cl: 0.000
- CN(CCCC[C@@H]1CC[C@@H]2NSC[C@H]2C1)[C@H]1CN(C#N)[C@H](Br)[C@H]1Cl: 0.041
- CN(CCCC[C@@H]1CC[C@@H]2NSC[C@@H]2C1)[C@H]1CN(C#N)[C@H](Br)[C@H]1Cl: 0.060
- CN(CCCC[C@@H]1CC[C@@H]2NSC[C@H]2C1)[C@@H]1CN(C#N)[C@H](Br)[C@@H]1Cl: 0.216

### C9H14S

- C=C(C)[C@@H]1CCC=C[C@H]1S: 0.000
- CC#CCC(=S)C(C)(C)C: 1.179
- C=C[C@@H](C)S/C=C\C1CC1: 1.224